Tautomers, computed (gas phase, 298.15 K, from a machine-learned potential, ±1.9 kJ/mol)

| tautomer A | tautomer B | ΔH (A to B) (kJ/mol) | ΔG (A to B) (kJ/mol) | B at equilibrium (%) |
| --- | --- | --- | --- | --- |
| COC(=O)C(O)[N+](=O)[O-] | COC(O)=C(O)[N+](=O)[O-] | 61.5 | 66.3 | <1 |
| COC(=O)C(O)[N+](=O)[O-] | COC(=O)C(O)=[N+]([O-])O | 27.1 | 31.5 | <1 |
| COC(=O)C(O)[N+](=O)[O-] | COC(O)C(=O)[N+](=O)[O-] | 80.3 | 80.0 | <1 |
| CC(=O)c1cnc(S)nc1 | CC(O)=C1C=NC(=S)N=C1 | 126.6 | 126.8 | <1 |
| CC(=O)c1cnc(S)nc1 | CC(=O)c1cnc(=S)[nH]c1 | 23.6 | 24.5 | <1 |
| CC(=O)c1cnc(S)nc1 | CC(=O)C1C=NC(=S)N=C1 | 132.9 | 133.8 | <1 |
| CC(=O)c1cnc(S)nc1 | C=C(O)c1cnc(=S)[nH]c1 | 72.9 | 75.1 | <1 |
| CN(C)CNC(=O)NCN | CN(C)CNC(O)=NCN | 68.8 | 70.7 | <1 |
| CN(C)CNC(=O)NCN | CN(C)CN=C(O)NCN | 53.5 | 54.4 | <1 |